Bond dissociation enthalpies, calculated (isolated molecules, 298.15 K, some bonds left out, from a machine-learned potential, ±2 kJ/mol)

CC(C)CNC(=O)C(C=O)CN(C)C

{"bond": "C-C", "radicals_formed": "[CH3] + C[CH]CNC(=O)C(C=O)CN(C)C", "bond_dissociation_enthalpy_kj_per_mol": 377.5}
{"bond": "C-C", "radicals_formed": "C[CH]C + [CH2]NC(=O)C(C=O)CN(C)C", "bond_dissociation_enthalpy_kj_per_mol": 344.2}
{"bond": "C-N", "radicals_formed": "[CH2]C(C)C + CN(C)CC(C=O)C([NH])=O", "bond_dissociation_enthalpy_kj_per_mol": 412.6}
{"bond": "C-N", "radicals_formed": "CC(C)C[NH] + CN(C)CC([C]=O)C=O", "bond_dissociation_enthalpy_kj_per_mol": 430.1}
{"bond": "C-C", "radicals_formed": "CC(C)CN[C]=O + CN(C)C[CH]C=O", "bond_dissociation_enthalpy_kj_per_mol": 337.6}
{"bond": "C-C", "radicals_formed": "CC(C)CNC(=O)[CH]CN(C)C + [CH]=O", "bond_dissociation_enthalpy_kj_per_mol": 325.0}
{"bond": "C-C", "radicals_formed": "CC(C)CNC(=O)[CH]C=O + [CH2]N(C)C", "bond_dissociation_enthalpy_kj_per_mol": 304.4}
{"bond": "C-N", "radicals_formed": "[CH2]C(C=O)C(=O)NCC(C)C + C[N]C", "bond_dissociation_enthalpy_kj_per_mol": 344.5}
{"bond": "C-N", "radicals_formed": "C[N]CC(C=O)C(=O)NCC(C)C + [CH3]", "bond_dissociation_enthalpy_kj_per_mol": 329.4}
{"bond": "C-H", "radicals_formed": "[CH2]C(C)CNC(=O)C(C=O)CN(C)C + [H]", "bond_dissociation_enthalpy_kj_per_mol": 425.7}
{"bond": "C-H", "radicals_formed": "C[C](C)CNC(=O)C(C=O)CN(C)C + [H]", "bond_dissociation_enthalpy_kj_per_mol": 409.6}
{"bond": "C-H", "radicals_formed": "CC(C)[CH]NC(=O)C(C=O)CN(C)C + [H]", "bond_dissociation_enthalpy_kj_per_mol": 396.8}
{"bond": "N-H", "radicals_formed": "CC(C)C[N]C(=O)C(C=O)CN(C)C + [H]", "bond_dissociation_enthalpy_kj_per_mol": 464.5}
{"bond": "C-H", "radicals_formed": "CC(C)CNC(=O)[C](C=O)CN(C)C + [H]", "bond_dissociation_enthalpy_kj_per_mol": 361.5}
{"bond": "C-H", "radicals_formed": "CC(C)CNC(=O)C([C]=O)CN(C)C + [H]", "bond_dissociation_enthalpy_kj_per_mol": 387.1}
{"bond": "C-H", "radicals_formed": "CC(C)CNC(=O)C([CH]N(C)C)C=O + [H]", "bond_dissociation_enthalpy_kj_per_mol": 386.5}
{"bond": "C-H", "radicals_formed": "[CH2]N(C)CC(C=O)C(=O)NCC(C)C + [H]", "bond_dissociation_enthalpy_kj_per_mol": 394.6}

COOC(=O)CCC(=O)O

{"bond": "C-O", "radicals_formed": "[CH3] + [O]OC(=O)CCC(=O)O", "bond_dissociation_enthalpy_kj_per_mol": 318.0}
{"bond": "O-O", "radicals_formed": "C[O] + [O]C(=O)CCC(=O)O", "bond_dissociation_enthalpy_kj_per_mol": 159.5}
{"bond": "C-O", "radicals_formed": "CO[O] + O=[C]CCC(=O)O", "bond_dissociation_enthalpy_kj_per_mol": 330.8}
{"bond": "C-C", "radicals_formed": "[CH2]C(=O)OOC + [CH2]C(=O)O", "bond_dissociation_enthalpy_kj_per_mol": 352.5}
{"bond": "C-C", "radicals_formed": "[CH2]CC(=O)OOC + O=[C]O", "bond_dissociation_enthalpy_kj_per_mol": 395.0}
{"bond": "C-O", "radicals_formed": "COOC(=O)CC[C]=O + [OH]", "bond_dissociation_enthalpy_kj_per_mol": 462.0}
{"bond": "C-H", "radicals_formed": "COOC(=O)[CH]CC(=O)O + [H]", "bond_dissociation_enthalpy_kj_per_mol": 404.0}
{"bond": "C-H", "radicals_formed": "COOC(=O)C[CH]C(=O)O + [H]", "bond_dissociation_enthalpy_kj_per_mol": 405.7}
{"bond": "O-H", "radicals_formed": "COOC(=O)CCC([O])=O + [H]", "bond_dissociation_enthalpy_kj_per_mol": 464.3}